# Computed reaction energies (isolated molecules, 298.15 K, machine-learned potential, ±3 kJ/mol)

reaction,type,ΔH (kJ/mol),Gibbs energy of reaction (kJ/mol)
ON=C1C=CCC(B(O)O)C1 + O -> O=C1C=CCC(B(O)O)C1 + NO,reverse of the oxime formation,47,42
O=C1C=CCC(Cl)(B(O)O)C1 + Cl -> O=C1C=CCC(B(O)O)C1 + ClCl,reverse of the chlorination of a saturated carbon,133,130
O=C1CC(Cl)CC(C(=O)O)C1 -> O=C1C=CCC(C(=O)O)C1 + Cl,reverse of the addition of hydrogen chloride to the C=C bond,49,3
COC(=O)C1CC=CC(=O)C1 + O -> O=C1C=CCC(C(=O)O)C1 + CO,reverse of the esterification with methanol,22,17
CN=C1C=CCC(C(F)F)C1 + O -> O=C1C=CCC(C(F)F)C1 + CN,reverse of the imine formation with methylamine,6,2
ON=C1C=CCC(C(F)F)C1 + O -> O=C1C=CCC(C(F)F)C1 + NO,reverse of the oxime formation,51,45
O=C1CC(Br)CC(C2CCC2)C1 -> O=C1C=CCC(C2CCC2)C1 + Br,reverse of the addition of hydrogen bromide to the C=C bond,59,14
O=C1CC(C2CCC2)CC(Br)C1Br -> O=C1C=CCC(C2CCC2)C1 + BrBr,reverse of the addition of bromine to the C=C bond,90,40
O=C1C=CC(Cl)C(CCl)C1 + Cl -> O=C1C=CCC(CCl)C1 + ClCl,reverse of the chlorination of a saturated carbon,123,120
O=C1CC(Cl)CC(CCl)C1 -> O=C1C=CCC(CCl)C1 + Cl,reverse of the addition of hydrogen chloride to the C=C bond,51,5
O=C1C=CCC(Cl)(CF)C1 + Cl -> O=C1C=CCC(CF)C1 + ClCl,reverse of the chlorination of a saturated carbon,131,127
O=C1CC(CF)CCC1Br -> O=C1C=CCC(CF)C1 + Br,reverse of the addition of hydrogen bromide to the C=C bond,51,6